Bond strengths (computed, gas phase, 298.15 K, ±2 kJ/mol):

**O=S(=O)(NCF)c1ccccc1**

bond,radicals formed,bond dissociation enthalpy (kJ/mol)
N-S,O=[S](=O)c1ccccc1 + [NH]CF,308.7
C-N,[NH]S(=O)(=O)c1ccccc1 + [CH2]F,398.0
C-F,[CH2]NS(=O)(=O)c1ccccc1 + [F],467.5
C-S,O=[S](=O)NCF + [c]1ccccc1,359.0
N-H,O=S(=O)([N]CF)c1ccccc1 + [H],439.5
C-H,O=S(=O)(N[CH]F)c1ccccc1 + [H],418.0
C-H,O=S(=O)(NCF)c1[c]cccc1 + [H],478.5
C-H,O=S(=O)(NCF)c1c[c]ccc1 + [H],473.8
C-H,O=S(=O)(NCF)c1cc[c]cc1 + [H],473.2

**O=S(=O)(NCO)c1cccc(-c2ccccc2)c1**

bond,radicals formed,bond dissociation enthalpy (kJ/mol)
N-S,O=[S](=O)c1cccc(-c2ccccc2)c1 + [NH]CO,317.1
C-N,[NH]S(=O)(=O)c1cccc(-c2ccccc2)c1 + [CH2]O,385.5
C-O,[CH2]NS(=O)(=O)c1cccc(-c2ccccc2)c1 + [OH],398.2
C-S,O=[S](=O)NCO + [c]1cccc(-c2ccccc2)c1,365.3
C-C,O=S(=O)(NCO)c1c[c]ccc1 + [c]1ccccc1,497.2
N-H,O=S(=O)([N]CO)c1cccc(-c2ccccc2)c1 + [H],440.1
C-H,O=S(=O)(N[CH]O)c1cccc(-c2ccccc2)c1 + [H],398.0
O-H,[O]CNS(=O)(=O)c1cccc(-c2ccccc2)c1 + [H],459.0
C-H,O=S(=O)(NCO)c1[c]ccc(-c2ccccc2)c1 + [H],481.0
C-H,O=S(=O)(NCO)c1c[c]cc(-c2ccccc2)c1 + [H],473.6
C-H,O=S(=O)(NCO)c1cc[c]c(-c2ccccc2)c1 + [H],472.5
C-H,O=S(=O)(NCO)c1cccc(-c2[c]cccc2)c1 + [H],472.1
C-H,O=S(=O)(NCO)c1cccc(-c2c[c]ccc2)c1 + [H],472.3
C-H,O=S(=O)(NCO)c1cccc(-c2cc[c]cc2)c1 + [H],473.4
C-H,O=S(=O)(NCO)c1[c]c(-c2ccccc2)ccc1 + [H],477.8

**O=S(=O)(NCO)c1cccc(O)c1**

bond,radicals formed,bond dissociation enthalpy (kJ/mol)
N-S,O=[S](=O)c1cccc(O)c1 + [NH]CO,317.1
C-N,[NH]S(=O)(=O)c1cccc(O)c1 + [CH2]O,395.3
C-O,[CH2]NS(=O)(=O)c1cccc(O)c1 + [OH],398.7
C-S,O=[S](=O)NCO + Oc1c[c]ccc1,364.3
C-O,O=S(=O)(NCO)c1c[c]ccc1 + [OH],468.9
N-H,O=S(=O)([N]CO)c1cccc(O)c1 + [H],440.5
C-H,O=S(=O)(N[CH]O)c1cccc(O)c1 + [H],397.3
O-H,[O]CNS(=O)(=O)c1cccc(O)c1 + [H],451.4
C-H,O=S(=O)(NCO)c1[c]ccc(O)c1 + [H],483.5
C-H,O=S(=O)(NCO)c1c[c]cc(O)c1 + [H],474.3
C-H,O=S(=O)(NCO)c1cc[c]c(O)c1 + [H],477.6
O-H,[O]c1cccc(S(=O)(=O)NCO)c1 + [H],375.5
C-H,O=S(=O)(NCO)c1[c]c(O)ccc1 + [H],482.7

**O=S(=O)(NCS)c1cccc(Br)c1**

bond,radicals formed,bond dissociation enthalpy (kJ/mol)
N-S,O=[S](=O)c1cccc(Br)c1 + [NH]CS,305.3
C-N,[NH]S(=O)(=O)c1cccc(Br)c1 + [CH2]S,346.1
C-S,[CH2]NS(=O)(=O)c1cccc(Br)c1 + [SH],289.8
C-S,O=[S](=O)NCS + Brc1c[c]ccc1,353.3
C-Br,O=S(=O)(NCS)c1c[c]ccc1 + [Br],338.6
N-H,O=S(=O)([N]CS)c1cccc(Br)c1 + [H],419.9
C-H,O=S(=O)(N[CH]S)c1cccc(Br)c1 + [H],384.5
S-H,O=S(=O)(NC[S])c1cccc(Br)c1 + [H],360.9
C-H,O=S(=O)(NCS)c1[c]ccc(Br)c1 + [H],480.9
C-H,O=S(=O)(NCS)c1c[c]cc(Br)c1 + [H],474.2
C-H,O=S(=O)(NCS)c1cc[c]c(Br)c1 + [H],478.9
C-H,O=S(=O)(NCS)c1[c]c(Br)ccc1 + [H],483.5

**O=S(=O)(NCS)c1cccc(C2CC2)c1**

bond,radicals formed,bond dissociation enthalpy (kJ/mol)
N-S,O=[S](=O)c1cccc(C2CC2)c1 + [NH]CS,299.8
C-N,[NH]S(=O)(=O)c1cccc(C2CC2)c1 + [CH2]S,341.4
C-S,[CH2]NS(=O)(=O)c1cccc(C2CC2)c1 + [SH],286.6
C-S,O=[S](=O)NCS + [c]1cccc(C2CC2)c1,355.3
C-C,O=S(=O)(NCS)c1c[c]ccc1 + [CH]1CC1,469.0
N-H,O=S(=O)([N]CS)c1cccc(C2CC2)c1 + [H],429.4
C-H,O=S(=O)(N[CH]S)c1cccc(C2CC2)c1 + [H],382.6
S-H,O=S(=O)(NC[S])c1cccc(C2CC2)c1 + [H],363.2
C-H,O=S(=O)(NCS)c1[c]ccc(C2CC2)c1 + [H],479.3
C-H,O=S(=O)(NCS)c1c[c]cc(C2CC2)c1 + [H],472.2
C-H,O=S(=O)(NCS)c1cc[c]c(C2CC2)c1 + [H],468.7
C-H,O=S(=O)(NCS)c1cccc([C]2CC2)c1 + [H],406.0
C-H,O=S(=O)(NCS)c1cccc(C2[CH]C2)c1 + [H],457.1
C-H,O=S(=O)(NCS)c1[c]c(C2CC2)ccc1 + [H],471.3

**O=S(=O)(NCS)c1cccc(Cl)c1**

bond,radicals formed,bond dissociation enthalpy (kJ/mol)
N-S,O=[S](=O)c1cccc(Cl)c1 + [NH]CS,305.2
C-N,[NH]S(=O)(=O)c1cccc(Cl)c1 + [CH2]S,346.0
C-S,[CH2]NS(=O)(=O)c1cccc(Cl)c1 + [SH],289.9
C-S,O=[S](=O)NCS + Clc1c[c]ccc1,353.5
C-Cl,O=S(=O)(NCS)c1c[c]ccc1 + [Cl],400.5
N-H,O=S(=O)([N]CS)c1cccc(Cl)c1 + [H],430.1
C-H,O=S(=O)(N[CH]S)c1cccc(Cl)c1 + [H],384.6
S-H,O=S(=O)(NC[S])c1cccc(Cl)c1 + [H],367.6
C-H,O=S(=O)(NCS)c1[c]ccc(Cl)c1 + [H],481.2
C-H,O=S(=O)(NCS)c1c[c]cc(Cl)c1 + [H],474.7
C-H,O=S(=O)(NCS)c1cc[c]c(Cl)c1 + [H],480.8
C-H,O=S(=O)(NCS)c1[c]c(Cl)ccc1 + [H],484.8

**O=S(=O)(NCc1ccccc1)c1cccc(Cl)c1**

bond,radicals formed,bond dissociation enthalpy (kJ/mol)
N-S,O=[S](=O)c1cccc(Cl)c1 + [NH]Cc1ccccc1,322.1
C-N,[NH]S(=O)(=O)c1cccc(Cl)c1 + [CH2]c1ccccc1,332.1
C-C,[CH2]NS(=O)(=O)c1cccc(Cl)c1 + [c]1ccccc1,417.9
C-S,O=[S](=O)NCc1ccccc1 + Clc1c[c]ccc1,358.4
C-Cl,O=S(=O)(NCc1ccccc1)c1c[c]ccc1 + [Cl],406.7
N-H,O=S(=O)([N]Cc1ccccc1)c1cccc(Cl)c1 + [H],432.3
C-H,O=S(=O)(N[CH]c1ccccc1)c1cccc(Cl)c1 + [H],370.7
C-H,O=S(=O)(NCc1[c]cccc1)c1cccc(Cl)c1 + [H],473.4
C-H,O=S(=O)(NCc1c[c]ccc1)c1cccc(Cl)c1 + [H],472.8
C-H,O=S(=O)(NCc1cc[c]cc1)c1cccc(Cl)c1 + [H],473.3
C-H,O=S(=O)(NCc1ccccc1)c1[c]ccc(Cl)c1 + [H],481.6
C-H,O=S(=O)(NCc1ccccc1)c1c[c]cc(Cl)c1 + [H],473.8
C-H,O=S(=O)(NCc1ccccc1)c1cc[c]c(Cl)c1 + [H],479.8
C-H,O=S(=O)(NCc1ccccc1)c1[c]c(Cl)ccc1 + [H],487.9

**O=S(=O)(NCc1ccccc1)c1cccc(F)c1**

bond,radicals formed,bond dissociation enthalpy (kJ/mol)
N-S,O=[S](=O)c1cccc(F)c1 + [NH]Cc1ccccc1,319.1
C-N,[NH]S(=O)(=O)c1cccc(F)c1 + [CH2]c1ccccc1,329.1
C-C,[CH2]NS(=O)(=O)c1cccc(F)c1 + [c]1ccccc1,415.0
C-S,O=[S](=O)NCc1ccccc1 + Fc1c[c]ccc1,355.9
C-F,O=S(=O)(NCc1ccccc1)c1c[c]ccc1 + [F],527.9
N-H,O=S(=O)([N]Cc1ccccc1)c1cccc(F)c1 + [H],431.2
C-H,O=S(=O)(N[CH]c1ccccc1)c1cccc(F)c1 + [H],354.9
C-H,O=S(=O)(NCc1[c]cccc1)c1cccc(F)c1 + [H],471.9
C-H,O=S(=O)(NCc1c[c]ccc1)c1cccc(F)c1 + [H],472.1
C-H,O=S(=O)(NCc1cc[c]cc1)c1cccc(F)c1 + [H],472.4
C-H,O=S(=O)(NCc1ccccc1)c1[c]ccc(F)c1 + [H],485.4
C-H,O=S(=O)(NCc1ccccc1)c1c[c]cc(F)c1 + [H],475.2
C-H,O=S(=O)(NCc1ccccc1)c1cc[c]c(F)c1 + [H],482.9
C-H,O=S(=O)(NCc1ccccc1)c1[c]c(F)ccc1 + [H],487.8